**Calculated effects of one substituent (isolated molecules, 298.15 K, ±2 kJ/mol)**

Bond dissociation enthalpy

substituent: molecule, product, bond dissociation enthalpy (kJ/mol)
mercapto: CC(=O)Nc1nccc(S)n1, CC(=O)Nc1n[c]cc(S)n1 + [H], 449.8
phenyl: CC(=O)Nc1nccc(-c2ccccc2)n1, CC(=O)Nc1n[c]cc(-c2ccccc2)n1 + [H], 448.6
trifluoromethyl: CC(=O)Nc1nccc(C(F)(F)F)n1, CC(=O)Nc1n[c]cc(C(F)(F)F)n1 + [H], 447.6
carbamoyl: CC(=O)Nc1nccc(C(N)=O)n1, CC(=O)Nc1n[c]cc(C(N)=O)n1 + [H], 450.3
acetoxy: CC(=O)Nc1nccc(OC(C)=O)n1, CC(=O)Nc1n[c]cc(OC(C)=O)n1 + [H], 452.2
ethynyl: C#Cc1ccnc(NC(C)=O)n1, C#Cc1c[c]nc(NC(C)=O)n1 + [H], 449.1
dimethylamino: CC(=O)Nc1nccc(N(C)C)n1, CC(=O)Nc1n[c]cc(N(C)C)n1 + [H], 449.4
acetyl: CC(=O)Nc1nccc(C(C)=O)n1, CC(=O)Nc1n[c]cc(C(C)=O)n1 + [H], 449.4
methoxy: COc1ccnc(NC(C)=O)n1, COc1c[c]nc(NC(C)=O)n1 + [H], 452.7
H: CC(=O)Nc1ncccn1, CC(=O)Nc1n[c]ccn1 + [H], 447.2
benzyl: CC(=O)Nc1nccc(Cc2ccccc2)n1, CC(=O)Nc1n[c]cc(Cc2ccccc2)n1 + [H], 446.4
vinyl: C=Cc1ccnc(NC(C)=O)n1, C=Cc1c[c]nc(NC(C)=O)n1 + [H], 448.1
amino: CC(=O)Nc1nccc(N)n1, CC(=O)Nc1n[c]cc(N)n1 + [H], 450.3
cyano: CC(=O)Nc1nccc(C#N)n1, CC(=O)Nc1n[c]cc(C#N)n1 + [H], 450.5
hydroxy: CC(=O)Nc1nccc(O)n1, CC(=O)Nc1n[c]cc(O)n1 + [H], 452.7
fluoro: CC(=O)Nc1nccc(F)n1, CC(=O)Nc1n[c]cc(F)n1 + [H], 453.2
isopropyl: CC(=O)Nc1nccc(C(C)C)n1, CC(=O)Nc1n[c]cc(C(C)C)n1 + [H], 447.1
methylsulfonyl: CC(=O)Nc1nccc(S(C)(=O)=O)n1, CC(=O)Nc1n[c]cc(S(C)(=O)=O)n1 + [H], 449.4
methylthio: CSc1ccnc(NC(C)=O)n1, CSc1c[c]nc(NC(C)=O)n1 + [H], 450.1
nitro: CC(=O)Nc1nccc([N+](=O)[O-])n1, CC(=O)Nc1n[c]cc([N+](=O)[O-])n1 + [H], 453.1

Proton affinity

substituent: molecule, product, proton affinity (kJ/mol)
tert-butyl: CC(C)(C)C(O)C(=O)OCc1ccccc1, CC(C)(C)C(O)C(=O)[OH+]Cc1ccccc1, 806.0
vinyl: C=CC(O)C(=O)OCc1ccccc1, C=CC(O)C(=O)[OH+]Cc1ccccc1, 792.4
methylsulfonyl: CS(=O)(=O)C(O)C(=O)OCc1ccccc1, CS(=O)(=O)C(O)C(=O)[OH+]Cc1ccccc1, 778.3
cyclopropyl: O=C(OCc1ccccc1)C(O)C1CC1, O=C([OH+]Cc1ccccc1)C(O)C1CC1, 804.4
H: O=C(CO)OCc1ccccc1, O=C(CO)[OH+]Cc1ccccc1, 782.5
methylthio: CSC(O)C(=O)OCc1ccccc1, CSC(O)C(=O)[OH+]Cc1ccccc1, 788.6
trifluoromethyl: O=C(OCc1ccccc1)C(O)C(F)(F)F, O=C([OH+]Cc1ccccc1)C(O)C(F)(F)F, 753.4
ethynyl: C#CC(O)C(=O)OCc1ccccc1, C#CC(O)C(=O)[OH+]Cc1ccccc1, 780.4
methyl: CC(O)C(=O)OCc1ccccc1, CC(O)C(=O)[OH+]Cc1ccccc1, 794.0
ethyl: CCC(O)C(=O)OCc1ccccc1, CCC(O)C(=O)[OH+]Cc1ccccc1, 795.1
hydroxymethyl: O=C(OCc1ccccc1)C(O)CO, O=C([OH+]Cc1ccccc1)C(O)CO, 806.4
chloro: O=C(OCc1ccccc1)C(O)Cl, O=C([OH+]Cc1ccccc1)C(O)Cl, 756.0
methoxycarbonyl: COC(=O)C(O)C(=O)OCc1ccccc1, COC(=O)C(O)C(=O)[OH+]Cc1ccccc1, 797.7
hydroxy: O=C(OCc1ccccc1)C(O)O, O=C([OH+]Cc1ccccc1)C(O)O, 775.9
formyl: O=CC(O)C(=O)OCc1ccccc1, O=CC(O)C(=O)[OH+]Cc1ccccc1, 790.1
methoxy: COC(O)C(=O)OCc1ccccc1, COC(O)C(=O)[OH+]Cc1ccccc1, 786.2
isopropyl: CC(C)C(O)C(=O)OCc1ccccc1, CC(C)C(O)C(=O)[OH+]Cc1ccccc1, 797.0
cyano: N#CC(O)C(=O)OCc1ccccc1, N#CC(O)C(=O)[OH+]Cc1ccccc1, 737.7
nitro: O=C(OCc1ccccc1)C(O)[N+](=O)[O-], O=C([OH+]Cc1ccccc1)C(O)[N+](=O)[O-], 732.3
phenyl: O=C(OCc1ccccc1)C(O)c1ccccc1, O=C([OH+]Cc1ccccc1)C(O)c1ccccc1, 797.3

dihydroxyboryl: CCc1ccnc(B(O)O)n1, CCc1ccnc(B(O)O)[nH+]1, 940.9
isopropenyl: C=C(C)c1nccc(CC)n1, C=C(C)c1nccc(CC)[nH+]1, 941.1
carboxy: CCc1ccnc(C(=O)O)n1, CCc1ccnc(C(=O)O)[nH+]1, 910.1
methoxy: CCc1ccnc(OC)n1, CCc1ccnc(OC)[nH+]1, 940.2
tert-butyl: CCc1ccnc(C(C)(C)C)n1, CCc1ccnc(C(C)(C)C)[nH+]1, 948.2
dimethylamino: CCc1ccnc(N(C)C)n1, CCc1ccnc(N(C)C)[nH+]1, 963.9
bromo: CCc1ccnc(Br)n1, CCc1ccnc(Br)[nH+]1, 896.6
phenyl: CCc1ccnc(-c2ccccc2)n1, CCc1ccnc(-c2ccccc2)[nH+]1, 939.7
methylsulfonyl: CCc1ccnc(S(C)(=O)=O)n1, CCc1ccnc(S(C)(=O)=O)[nH+]1, 903.6
acetyl: CCc1ccnc(C(C)=O)n1, CCc1ccnc(C(C)=O)[nH+]1, 937.0
chloro: CCc1ccnc(Cl)n1, CCc1ccnc(Cl)[nH+]1, 892.7
trimethylsilyl: CCc1ccnc([Si](C)(C)C)n1, CCc1ccnc([Si](C)(C)C)[nH+]1, 959.2
H: CCc1ccncn1, CCc1ccnc[nH+]1, 911.3